# Isomers, computed (gas phase, 298.15 K, ±0.01 eV)

## C13H19ClN2O3

isomer: ΔH relative to the lowest isomer listed (eV)
- CO[C@@H]1N[C@H](COC2(Cl)CCCC2)Cc2conc21: 0.115
- CO[C@@H]1N[C@@H](COC2(Cl)CCCC2)Cc2conc21: 0.000

## C9H10O2S

- C=C[C@@H](O/C=C/O)c1cccs1: 0.186
- C=C[C@@H](O/C=C\O)c1cccs1: 0.000

## C9H9F3O

- C=C/C=C(/C(=O)C(=C)C)C(F)(F)F: 0.050
- C=C/C=C(\C(=O)C(=C)C)C(F)(F)F: 0.000